Calculated conformers (isolated molecules, atoms numbered as in the SMILES, hydrogens last, ±0.4 kJ/mol)

CO[C@H]1C[C@H](C2CC2)CO1:

conformer: shape | ΔE (kJ/mol)
- 1: C1-O2-C3-C4 -180°; C4-C5-C6-C7 157° | 0.00
- 2: C1-O2-C3-C4 179°; C4-C5-C6-C7 -86° | 4.51
- 3: C1-O2-C3-C4 179°; C4-C5-C6-C7 -41° | 4.82
- 4: C1-O2-C3-C4 -58°; C4-C5-C6-C7 88° | 13.36
- 5: C1-O2-C3-C4 84°; C4-C5-C6-C7 158° | 13.71

CO[C@H]1C[C@@H](C2CC2)CO1:

- 1: C1-O2-C3-C4 -179°; C4-C5-C6-C7 -90° | 0.00
- 2: C1-O2-C3-C4 177°; C4-C5-C6-C7 -88° | 0.18
- 3: C1-O2-C3-C4 -180°; C4-C5-C6-C7 38° | 2.68
- 4: C1-O2-C3-C4 180°; C4-C5-C6-C7 164° | 9.15
- 5: C1-O2-C3-C4 83°; C4-C5-C6-C7 -86° | 15.15

CC[C@H]1CC[C@H](NC(C)=O)OC1:

- 1: C1-C2-C3-C4 63°; C5-C6-N7-C8 81°; C6-N7-C8-C9 176°; C2 on C3 equatorial; N7 on C6 equatorial | 0.00
- 2: C1-C2-C3-C4 64°; C5-C6-N7-C8 168°; C6-N7-C8-C9 -16°; C2 on C3 equatorial; N7 on C6 equatorial | 0.87
- 3: C1-C2-C3-C4 -62°; C5-C6-N7-C8 83°; C6-N7-C8-C9 176°; C2 on C3 equatorial; N7 on C6 equatorial | 5.13
- 4: C1-C2-C3-C4 -61°; C5-C6-N7-C8 -54°; C6-N7-C8-C9 -166°; C2 on C3 equatorial; N7 on C6 equatorial | 16.58